# Heats of reaction (calculated, isolated molecules, 298.15 K, ±5 kJ/mol)

reaction: type; reaction enthalpy (kJ/mol)
CS(=O)(=O)c1cccc2c1CC(C#Cc1cc[nH]n1)CC2 + chlorine, ClCl → CS(=O)(=O)c1cccc2c1CC(C#Cc1cc(Cl)[nH]n1)CC2 + hydrogen chloride, Cl: chlorination of the aromatic ring; -107